# Conformers (calculated, gas phase, atoms numbered as in the SMILES, hydrogens last, ±0.1 kcal/mol)

## CC(=O)CO[SiH2]C=O

| conformer | shape | ΔE (kcal/mol) |
| --- | --- | --- |
| 1 | C1-C2-C4-O5 177°; C2-C4-O5-Si6 -30°; C4-O5-Si6-C7 -40°; O5-Si6-C7-O8 1° | 0.00 |
| 2 | C1-C2-C4-O5 -173°; C2-C4-O5-Si6 -44°; C4-O5-Si6-C7 94°; O5-Si6-C7-O8 172° | 1.10 |
| 3 | C1-C2-C4-O5 -176°; C2-C4-O5-Si6 -41°; C4-O5-Si6-C7 93°; O5-Si6-C7-O8 172° | 1.15 |
| 4 | C1-C2-C4-O5 -15°; C2-C4-O5-Si6 -179°; C4-O5-Si6-C7 -62°; O5-Si6-C7-O8 3° | 3.89 |

## CC(=O)CO[SiH2]N

| conformer | shape | ΔE (kcal/mol) |
| --- | --- | --- |
| 1 | C1-C2-C4-O5 168°; C2-C4-O5-Si6 49°; C4-O5-Si6-N7 -100°; O5-Si6-N7-H15 62° | 0.00 |
| 2 | C1-C2-C4-O5 -168°; C2-C4-O5-Si6 -41°; C4-O5-Si6-N7 -31°; O5-Si6-N7-H15 -117° | 0.65 |
| 3 | C1-C2-C4-O5 167°; C2-C4-O5-Si6 52°; C4-O5-Si6-N7 143°; O5-Si6-N7-H15 -61° | 1.75 |
| 4 | C1-C2-C4-O5 -4°; C2-C4-O5-Si6 177°; C4-O5-Si6-N7 62°; O5-Si6-N7-H15 71° | 1.85 |
| 5 | C1-C2-C4-O5 0°; C2-C4-O5-Si6 179°; C4-O5-Si6-N7 -180°; O5-Si6-N7-H15 77° | 2.69 |

## CC(=O)CO[SiH2]S(C)(=O)=O

| conformer | shape | ΔE (kcal/mol) |
| --- | --- | --- |
| 1 | C1-C2-C4-O5 -175°; C2-C4-O5-Si6 28°; C4-O5-Si6-S7 42°; O5-Si6-S7-C8 -121° | 0.00 |
| 2 | C1-C2-C4-O5 175°; C2-C4-O5-Si6 -18°; C4-O5-Si6-S7 -51°; O5-Si6-S7-C8 -101° | 0.44 |
| 3 | C1-C2-C4-O5 177°; C2-C4-O5-Si6 68°; C4-O5-Si6-S7 82°; O5-Si6-S7-C8 62° | 3.44 |